## Computed electron affinities of radicals (isolated molecules, 298.15 K, ±2 kJ/mol)

radical,anion,electron affinity (kJ/mol)
CSC(=O)[CH]CC=O,CSC(=O)[CH-]CC=O,230.2
CSC(=O)C[CH]C=O,CSC(=O)C[CH-]C=O,215.5
C[Si](C)(C)C(=O)[CH]CC(=O)C1CCC1,C[Si](C)(C)C(=O)[CH-]CC(=O)C1CCC1,240.7
C[Si](C)(C)C(=O)C[CH]C(=O)C1CCC1,C[Si](C)(C)C(=O)C[CH-]C(=O)C1CCC1,226.5
C[Si](C)(C)C(=O)[CH]CC(=O)OC(F)(F)F,C[Si](C)(C)C(=O)[CH-]CC(=O)OC(F)(F)F,243.9
C[Si](C)(C)C(=O)C[CH]C(=O)OC(F)(F)F,C[Si](C)(C)C(=O)C[CH-]C(=O)OC(F)(F)F,265.6
C[Si](C)(C)C(=O)[CH]CC=O,C[Si](C)(C)C(=O)[CH-]CC=O,235.9
Cc1ccc(C(=O)[CH]CC(=O)CC(=O)O)cc1,Cc1ccc(C(=O)[CH-]CC(=O)CC(=O)O)cc1,261.8
Cc1ccc(C(=O)CCC(=O)[CH]C(=O)O)cc1,Cc1ccc(C(=O)CCC(=O)[CH-]C(=O)O)cc1,328.6
Cc1ccc(C(=O)CCC(=O)CC([O])=O)cc1,Cc1ccc(C(=O)CCC(=O)CC(=O)[O-])cc1,378.1
N#CC(=O)[CH]CC(=O)C(=O)O,N#CC(=O)[CH-]CC(=O)C(=O)O,330.2
N#CC(=O)C[CH]C(=O)C(=O)O,N#CC(=O)C[CH-]C(=O)C(=O)O,337.5
N#CC(=O)[CH]CC(=O)OC(F)(F)F,N#CC(=O)[CH-]CC(=O)OC(F)(F)F,313.0
N#CC(=O)C[CH]C(=O)OC(F)(F)F,N#CC(=O)C[CH-]C(=O)OC(F)(F)F,305.8
N#CC(=O)[CH]CC(=O)c1cccs1,N#CC(=O)[CH-]CC(=O)c1cccs1,296.7
N#CC(=O)C[CH]C(=O)c1cccs1,N#CC(=O)C[CH-]C(=O)c1cccs1,271.9